## Reaction energies, calculated (gas phase, 298.15 K, ±3 kJ/mol)

| reaction | ΔH (kJ/mol) | Gibbs energy of reaction (kJ/mol) | log10 K |
| --- | --- | --- | --- |
| C=CC(C=O)OC(C)=N + Cl → CC(=N)OC(C=O)C(C)Cl | -69 | -24 | 4.2 |
| C=CC(C=O)OC(C)=N + OO → C=CC(OC(C)=N)C(=O)O + O | -365 | -359 | 62.9 |